Heats of reaction, calculated (isolated molecules, 298.15 K, machine-learned potential, ±0.03 eV)

reaction: type | heat of reaction (eV)
- CC(=CP(C)C)OC(F)(F)F + ClCl (chlorine) -> CC(=CP(C)CCl)OC(F)(F)F + Cl (hydrogen chloride): chlorination of a saturated carbon | -1.162
- CC(=CP(C)C)S(C)=O + Cl (hydrogen chloride) -> CP(C)CC(C)(Cl)S(C)=O: addition of hydrogen chloride to the C=C bond | -0.591
- CC(=CP(C)C)c1cccs1 + ClCl (chlorine) -> CC(=CP(C)C)c1ccc(Cl)s1 + Cl (hydrogen chloride): chlorination of the aromatic ring | -1.113